## Calculated binding of pairs of molecules (gas phase, best geometry found, against the relaxed molecules far apart, machine-learned potential, ±0.4 kJ/mol)

| pair | binding energy (kJ/mol) | closest contact |
| --- | --- | --- |
| BrCC[C@@H]1CO1 with Clc1ccccc1 | 16.0 | H···H 2.72 Å |
| Nc1cnco1 with S | 16.2 | N···H 2.21 Å |
| CSCOC=O with C#N | 21.6 | O···H 2.04 Å |
| C#CCCN with CC(C)=O | 22.0 | H···O 2.41 Å |

25
BrCC[C@@H]1CO1 and Clc1ccccc1, binding energy 16.0 kJ/mol
Br 2.8559 0.0427 -2.4746
C 1.3624 1.1469 -1.8951
C 0.0364 0.5006 -2.2350
C -1.0896 1.3805 -1.7675
C -1.6206 1.2596 -0.4106
O -2.3407 0.7387 -1.5341
H 1.4977 2.1034 -2.3912
H 1.4843 1.2718 -0.8232
H -0.0350 0.3383 -3.3110
H -0.0475 -0.4705 -1.7476
H -1.1815 2.3433 -2.2611
H -2.0800 2.1166 0.0649
H -1.2044 0.5089 0.2503
Cl 0.3185 -3.1535 -0.5490
C 0.2492 -1.9943 0.7342
C 1.3040 -1.1057 0.9027
C 1.2407 -0.1736 1.9338
C 0.1392 -0.1348 2.7826
C -0.9069 -1.0332 2.5989
C -0.8594 -1.9688 1.5709
H 2.1526 -1.1464 0.2344
H 2.0596 0.5179 2.0743
H 0.0974 0.5886 3.5839
H -1.7657 -1.0085 3.2542
H -1.6665 -2.6688 1.4147

13
Nc1cnco1 and S, binding energy 16.2 kJ/mol
N -1.5564 1.9919 1.0127
C -0.9043 1.0540 0.2353
C -0.1634 -0.0533 0.4733
N 0.1205 -0.6624 -0.7506
C -0.4363 0.0933 -1.6273
O -1.0922 1.1662 -1.1076
H -1.2785 1.9457 1.9792
H -1.4635 2.9311 0.6570
H 0.1858 -0.4570 1.4057
H -0.4413 -0.0050 -2.6968
S 2.2456 -3.1939 0.4501
H 1.4517 -2.3536 -0.2347
H 3.3323 -2.4568 0.2035

15
CSCOC=O and C#N, binding energy 21.6 kJ/mol
C 1.8758 -2.0887 0.1609
S 1.1750 -1.3576 -1.3285
C 0.0265 -0.2343 -0.5782
O -1.0774 -0.9710 0.0007
C -2.0253 -0.2200 0.5503
O -2.0337 0.9836 0.5914
H 2.6374 -2.7918 -0.1655
H 2.3399 -1.3235 0.7789
H 1.1145 -2.6219 0.7229
H 0.4986 0.3543 0.2063
H -0.3492 0.4290 -1.3542
H -2.8108 -0.8548 0.9659
C -0.4773 3.5499 -0.1726
N 0.2122 4.4048 -0.5260
H -1.1061 2.7419 0.1477